# Calculated isomers of C4H10BNO4 (gas phase, 298.15 K, ±1.9 kJ/mol)

isomer: enthalpy above the lowest of these (kJ/mol)
CC(=O)N[C@@H](O)CB(O)O: 0.0
N[C@@H](CCC(=O)O)B(O)O: 28.3
CC(=O)NC[C@@H](O)B(O)O: 33.8
NCCOC(=O)CB(O)O: 34.1
O=C(CCO)NCB(O)O: 45.8
NCCC(=O)OCB(O)O: 47.9
COC(=O)[C@@H](N)CB(O)O: 49.0
CN(CB(O)O)C(=O)CO: 71.2
N=C(CCO)OCB(O)O: 121.1
COCOC(=N)CB(O)O: 134.6
N[C@@](O)(C[C@H]1CO1)B(O)O: 188.7
COCC/C(=N\O)B(O)O: 271.6